Interaction energies, calculated (isolated molecules, molecules kept rigid in the shapes that they have in contact, zero with the same shapes far apart, machine-learned potential, ±0.4 kJ/mol)

N/C=C/C=C/[SiH3] and F (hydrogen fluoride), N···H

| distance (Å) | interaction energy (kJ/mol) |
| --- | --- |
| 1.35 | -7 |
| 1.55 | -35 |
| 1.75 | -41 |
| 1.95 | -38 |
| 2.15 | -32 |
| 2.45 | -24 |
| 2.75 | -17 |
| 3.25 | -9 |
| 3.75 | -5 |
| 4.75 | -2 |
| 5.75 | -1 |
| 7.75 | 0 |

O=[N+]([O-])[C@@H](O)Cl and CNC (dimethylamine), H···N

| distance (Å) | interaction energy (kJ/mol) |
| --- | --- |
| 1.74 | -13 |
| 1.94 | -26 |
| 2.14 | -28 |
| 2.34 | -27 |
| 2.54 | -23 |
| 2.84 | -18 |
| 3.14 | -13 |
| 3.64 | -8 |
| 4.14 | -5 |
| 5.14 | -2 |
| 6.14 | -1 |
| 8.14 | 0 |

F (hydrogen fluoride) and NN (hydrazine), H···N

| distance (Å) | interaction energy (kJ/mol) |
| --- | --- |
| 1.27 | -10 |
| 1.47 | -48 |
| 1.67 | -56 |
| 1.87 | -52 |
| 2.07 | -44 |
| 2.37 | -32 |
| 2.67 | -23 |
| 3.17 | -13 |
| 3.67 | -8 |
| 4.67 | -3 |
| 5.67 | -2 |
| 7.67 | -1 |

FCC1CCC1 and CSC (dimethyl sulfide), H···S

| distance (Å) | interaction energy (kJ/mol) |
| --- | --- |
| 2.53 | -6 |
| 2.73 | -13 |
| 2.93 | -15 |
| 3.13 | -14 |
| 3.33 | -12 |
| 3.63 | -9 |
| 3.93 | -7 |
| 4.43 | -4 |
| 4.93 | -3 |
| 5.93 | -1 |
| 6.93 | -1 |
| 8.93 | 0 |

CN(CO)N=O and CNC(C)=O (N-methylacetamide), H···O

| distance (Å) | interaction energy (kJ/mol) |
| --- | --- |
| 1.37 | -26 |
| 1.57 | -54 |
| 1.77 | -60 |
| 1.97 | -56 |
| 2.17 | -50 |
| 2.47 | -39 |
| 2.77 | -30 |
| 3.27 | -19 |
| 3.77 | -12 |
| 4.77 | -5 |
| 5.77 | -2 |
| 7.77 | -1 |

C[C@@H]1CO1 and NC=O (formamide), O···H

| distance (Å) | interaction energy (kJ/mol) |
| --- | --- |
| 1.51 | -14 |
| 1.71 | -35 |
| 1.91 | -39 |
| 2.11 | -37 |
| 2.31 | -33 |
| 2.61 | -25 |
| 2.91 | -19 |
| 3.41 | -12 |
| 3.91 | -7 |
| 4.91 | -3 |
| 5.91 | -2 |
| 7.91 | -1 |